Calculated reaction enthalpies from bond strengths (isolated molecules, 298.15 K, bond dissociation enthalpies in kJ/mol, from a machine-learned potential, ±2 kJ/mol):

CC(=O)CS(C)=O + OO -> CO + CS(=O)CC(=O)O
Broken: C-C in CC(=O)CS(C)=O 363, O-O in OO 210
Formed: C-O in CO 384, C-O in CS(=O)CC(=O)O 467
ΔH = 573 - 851 = -278 kJ/mol

COC1CC(C(N)=O)OC1=O + C -> COC1CC(C)OC1=O + NC=O
Broken: C-C in COC1CC(C(N)=O)OC1=O 363, C-H in C 438
Formed: C-C in COC1CC(C)OC1=O 380, C-H in NC=O 393
ΔH = 801 - 773 = 28 kJ/mol